**Tautomers, calculated (gas phase, 298.15 K, from a machine-learned potential, ±0.4 kcal/mol)**

tautomer A	tautomer B	ΔH (A to B) (kcal/mol)	ΔG (A to B) (kcal/mol)
OC(O)=C1CSCS1	O=C(O)C1CSCS1	-20.1	-20.0